**Bonds broken and formed (calculated, isolated molecules, 298.15 K, bond dissociation enthalpies in kJ/mol, ±2 kJ/mol)**

C#CC1COC(CO)C1 + methane, C → C#CC1COC(C)C1 + methanol, CO; broken C-C in C#CC1COC(CO)C1 354.4, C-H in methane, C 438.0; formed C-C in C#CC1COC(C)C1 361.4, C-H in methanol, CO 401.6; ΔH 792.4 - 763.0 = 29.4 kJ/mol